**Enthalpies of isomers of C11H9FN2 (computed, isolated molecules, 298.15 K, from a machine-learned potential, ±0.6 kcal/mol)**

isomer	relative enthalpy (kcal/mol)
N#Cc1ccc([C@H](C#N)CCF)cc1	15.3
N#Cc1ccc(C[C@H](C#N)CF)cc1	15.1
Fc1cnc(Cc2ccccc2)nc1	10.2
Nc1ccc(-c2ncccc2F)cc1	3.2
Fc1nccc(Cc2ccccc2)n1	0.0